Calculated bond dissociation enthalpies of C#CCC(=O)CC(=O)C=O (isolated molecules, 298.15 K, ±2 kJ/mol)

bond: radicals formed | bond dissociation enthalpy (kJ/mol)
C-H: [C]#CCC(=O)CC(=O)C=O + [H] (hydrogen atom) | 559.9
C-C: [C]#C + [CH2]C(=O)CC(=O)C=O | 494.6
C-H: C#CCC(=O)[CH]C(=O)C=O + [H] (hydrogen atom) | 387.5
C-H: C#CCC(=O)CC(=O)[C]=O + [H] (hydrogen atom) | 371.6
C-H: C#C[CH]C(=O)CC(=O)C=O + [H] (hydrogen atom) | 351.6
C-C: C#CC[C]=O + [CH2]C(=O)C=O | 322.0
C-C: C#CCC([CH2])=O + O=[C]C=O | 319.4
C-C: C#C[CH2] + O=[C]CC(=O)C=O | 305.4
C-C: C#CCC(=O)C[C]=O + [CH]=O (formyl radical) | 304.4